Enthalpies of isomers of C12H15N3O6, computed (isolated molecules, 298.15 K, machine-learned potential, ±1.3 kJ/mol)

isomer	enthalpy above the lowest of these (kJ/mol)
C=C[C@@H]1C[C@H](OC)[C@@H](OC(=O)c2nnon2)[C@H]1COC=O	0
C=C[C@@H]1C[C@@H](OC)[C@H](OC(=O)c2nnon2)[C@H]1COC=O	7
C=C[C@@H]1C[C@@H](OC)[C@@H](OC(=O)c2nnon2)[C@H]1COC=O	15
C=C[C@@H]1C[C@@H](OC)[C@@H](OC(=O)c2nnon2)[C@@H]1COC=O	16